Calculated forces (eV/Å, ±0.009) and positions (Å), distorted molecules. Atoms in the order of the SMILES, hydrogens last

N#C/C=C/[C@@H](C=O)C1CC1

Energy above the relaxed shape: 0.263 eV

19
forces, positions
N 0.005 -0.010 0.010 2.443 -2.840 2.772
C 0.007 0.000 0.002 1.880 -2.077 2.107
C -0.031 -0.005 -0.015 1.210 -1.117 1.287
C 0.059 0.034 0.010 0.089 -1.421 0.625
C -0.163 0.125 -0.140 -0.642 -0.464 -0.263
C -0.034 -0.010 0.007 -2.141 -0.537 -0.032
O 0.015 0.014 -0.018 -2.681 -1.293 0.736
C 0.020 0.892 -0.324 -0.189 0.971 -0.170
C -0.729 0.655 0.150 0.992 1.427 -0.979
C 1.446 -6.130 -1.340 -0.411 1.961 -1.336
H -0.001 0.001 -0.001 1.660 -0.136 1.226
H -0.006 0.020 -0.010 -0.334 -2.413 0.723
H -0.003 -0.008 -0.009 -0.503 -0.786 -1.306
H 0.011 -0.017 0.011 -2.726 0.183 -0.632
H 0.090 -0.079 0.098 -0.308 1.421 0.807
H 0.078 -0.096 0.088 1.660 2.152 -0.539
H -0.133 0.102 -0.149 1.470 0.691 -1.610
H 0.262 0.885 0.876 -0.835 1.455 -2.241
H -0.891 3.626 0.749 -0.656 2.906 -1.159

ClC[C@@H]1CCC=C1c1ccccc1

Energy above the relaxed shape: 4.971 eV

26
forces, positions
Cl -0.881 0.076 -0.605 -3.964 0.477 -0.318
C 2.378 6.524 -7.933 -2.379 0.085 0.316
C 0.678 9.796 5.065 -1.281 -0.367 -1.004
C -3.454 -9.548 -4.430 -1.651 -1.510 -1.547
C 2.324 -1.384 0.372 -0.883 -2.671 -0.883
C -1.263 -2.237 1.892 0.398 -1.898 -0.413
C 0.932 0.258 -1.508 0.038 -0.620 -0.274
C -1.925 3.236 -0.861 0.921 0.416 0.212
C 3.218 0.740 1.571 0.714 1.763 -0.246
C -7.958 -0.472 -4.914 1.725 2.803 0.297
C 5.639 6.809 1.709 2.437 2.399 1.314
C 2.667 -4.675 4.470 2.628 1.175 1.723
C 0.124 -3.741 0.211 1.820 0.215 1.236
H 0.923 0.224 0.766 -2.105 0.995 0.783
H -0.778 -7.624 5.498 -2.502 -0.689 0.793
H 0.092 -1.562 1.591 -1.285 0.546 -1.743
H 0.123 0.848 -0.183 -1.367 -1.688 -2.589
H 0.832 0.759 0.359 -2.744 -1.790 -1.601
H -1.798 0.923 1.205 -0.415 -3.452 -1.619
H 0.951 0.496 -1.528 -1.421 -3.153 0.021
H -1.114 1.230 -1.014 1.248 -2.473 0.096
H 0.586 -0.266 0.344 -0.063 2.061 -0.964
H 1.744 -1.456 1.094 1.354 3.831 -0.083
H -1.721 -1.447 -0.298 3.221 3.200 1.687
H -2.307 1.292 -2.563 3.434 0.839 2.610
H -0.008 1.198 -0.313 1.901 -0.842 1.613